Computed reaction energies (gas phase, 298.15 K, machine-learned potential, ±0.9 kcal/mol)

reaction: reaction enthalpy (kcal/mol); ΔG (kcal/mol)
CC(=O)Nc1ccc2cc(NC(C)=O)oc2c1 + ClCl → CC(=O)Nc1ccc2cc(NC(=O)CCl)oc2c1 + Cl: -26.4; -25.2
CC(=O)Nc1ccc2cc(NC(C)=O)oc2c1 + O → CC(=O)Nc1cc2ccc(N)cc2o1 + CC(=O)O: 2.5; 0.9
CC(=O)Nc1ccc2cc(NC(C)=O)oc2c1 + ClCl → CC(=O)Nc1cc2ccc(NC(C)=O)c(Cl)c2o1 + Cl: -27.7; -27.0
CC(=O)Nc1ccc2cc(NC(C)=O)oc2c1 + ClCl → CC(=O)Nc1cc2cc(Cl)c(NC(C)=O)cc2o1 + Cl: -29.9; -29.3
CC(=O)Nc1ccc2cc(NC(C)=O)oc2c1 + O[N+](=O)[O-] → CC(=O)Nc1cc2ccc(NC(C)=O)c([N+](=O)[O-])c2o1 + O: -25.9; -24.0
CC(=O)Nc1ccc2cc(NC(C)=O)oc2c1 + C → CC + CC(=O)Nc1ccc2cc(NC=O)oc2c1: 9.1; 8.9
CC(=O)Nc1ccc2cc(NC(C)=O)oc2c1 + O[N+](=O)[O-] → CC(=O)Nc1cc2cc([N+](=O)[O-])c(NC(C)=O)cc2o1 + O: -30.7; -28.9
CC(=O)Nc1ccc2cc(NC(C)=O)oc2c1 + O → CC(=O)Nc1ccc2cc(N)oc2c1 + CC(=O)O: 1.8; 0.2
CC(=O)Nc1ccc2cc(S)oc2c1 + ClCl → CC(=O)Nc1cc2oc(S)cc2cc1Cl + Cl: -29.7; -29.0
CC(=O)Nc1ccc2cc(S)oc2c1 + C → CC + O=CNc1ccc2cc(S)oc2c1: 8.7; 8.5
CC(=O)Nc1ccc2cc(S)oc2c1 + O → CC(=O)O + Nc1ccc2cc(S)oc2c1: 1.7; 0.4
CC(=O)Nc1ccc2cc(S)oc2c1 + O[N+](=O)[O-] → CC(=O)Nc1ccc2c([N+](=O)[O-])c(S)oc2c1 + O: -30.0; -27.7
CC(=O)Nc1ccc2cc(S)oc2c1 + O[N+](=O)[O-] → CC(=O)Nc1cc([N+](=O)[O-])c2cc(S)oc2c1 + O: -30.2; -28.7
CC(=O)Nc1ccc2cc(S)oc2c1 + ClCl → CC(=O)Nc1cc(Cl)c2cc(S)oc2c1 + Cl: -29.2; -28.7
CC(=O)Nc1ccc2cc(S)oc2c1 + ClCl → O=C(CCl)Nc1ccc2cc(S)oc2c1 + Cl: -27.1; -25.7
CC(=O)Nc1ccc2cc([N+](=O)[O-])oc2c1 + ClCl → O=C(CCl)Nc1ccc2cc([N+](=O)[O-])oc2c1 + Cl: -26.8; -25.4
CC(=O)Nc1ccc2cc([N+](=O)[O-])oc2c1 + ClCl → CC(=O)Nc1ccc2cc([N+](=O)[O-])oc2c1Cl + Cl: -27.1; -26.3
CC(=O)Nc1ccc2cc([N+](=O)[O-])oc2c1 + 3 [H][H] → CC(=O)Nc1ccc2cc(N)oc2c1 + 2 O: -116.5; -113.4
CC(=O)Nc1ccc2cc([N+](=O)[O-])oc2c1 + O[N+](=O)[O-] → CC(=O)Nc1cc([N+](=O)[O-])c2cc([N+](=O)[O-])oc2c1 + O: -28.2; -26.8
CC(=O)Nc1ccc2cc([N+](=O)[O-])oc2c1 + C → CC + O=CNc1ccc2cc([N+](=O)[O-])oc2c1: 9.0; 8.8
CC(=O)Nc1ccc2cc([N+](=O)[O-])oc2c1 + O → CC(=O)O + Nc1ccc2cc([N+](=O)[O-])oc2c1: 0.8; -0.5
CC(=O)Nc1ccc2cc([N+](=O)[O-])oc2c1 + O[N+](=O)[O-] → CC(=O)Nc1ccc2cc([N+](=O)[O-])oc2c1[N+](=O)[O-] + O: -23.2; -21.4
CC(=O)Nc1ccc2cc([N+](=O)[O-])oc2c1 + ClCl → CC(=O)Nc1ccc2c(Cl)c([N+](=O)[O-])oc2c1 + Cl: -23.7; -23.1
CC(=O)Nc1ccc2ccoc2c1 + ClCl → CC(=O)Nc1ccc2cc(Cl)oc2c1 + Cl: -26.9; -26.5
CC(=O)Nc1ccc2ccoc2c1 + O[N+](=O)[O-] → CC(=O)Nc1cc2occc2cc1[N+](=O)[O-] + O: -30.5; -28.6
CC(=O)Nc1ccc2ccoc2c1 + ClCl → O=C(CCl)Nc1ccc2ccoc2c1 + Cl: -27.1; -25.8
CC(=O)Nc1ccc2ccoc2c1 + ClCl → CC(=O)Nc1cc2occc2cc1Cl + Cl: -29.8; -29.1
CC(=O)Nc1ccc2ccoc2c1 + O[N+](=O)[O-] → CC(=O)Nc1ccc2cc([N+](=O)[O-])oc2c1 + O: -25.1; -23.7
CC(=O)Nc1ccc2ccoc2c1 + O → CC(=O)O + Nc1ccc2ccoc2c1: 1.8; 0.5
CC(=O)Nc1ccc2ccoc2c1 + C → CC + O=CNc1ccc2ccoc2c1: 8.6; 8.5
CC(=O)Oc1cc2ccc(C#N)cc2o1 + O → CC(=O)O + N#Cc1ccc2cc(O)oc2c1: -3.6; -5.2
CC(=O)Oc1cc2ccc(C#N)cc2o1 + ClCl → CC(=O)Oc1cc2ccc(C#N)c(Cl)c2o1 + Cl: -25.7; -25.2
CC(=O)Oc1cc2ccc(C#N)cc2o1 + C → C#N + CC(=O)Oc1cc2ccc(C)cc2o1: 9.6; 8.4
CC(=O)Oc1cc2ccc(C#N)cc2o1 + O → CC(=O)Oc1cc2ccc(C(N)=O)cc2o1: -17.6; -6.2
CC(=O)Oc1cc2ccc(C#N)cc2o1 + O[N+](=O)[O-] → CC(=O)Oc1oc2cc(C#N)ccc2c1[N+](=O)[O-] + O: -25.3; -23.6
CC(=O)Oc1cc2ccc(C#N)cc2o1 + ClCl → CC(=O)Oc1cc2c(Cl)cc(C#N)cc2o1 + Cl: -28.3; -27.7
CC(=O)Oc1cc2ccc(C#N)cc2o1 + O[N+](=O)[O-] → CC(=O)Oc1cc2c([N+](=O)[O-])cc(C#N)cc2o1 + O: -27.6; -26.2
CC(=O)Oc1cc2ccc(C#N)cc2o1 + ClCl → N#Cc1ccc2cc(OC(=O)CCl)oc2c1 + Cl: -21.7; -20.9
CC(=O)Oc1cc2ccc(C(=O)O)cc2o1 + O[N+](=O)[O-] → CC(=O)Oc1cc2ccc(C(=O)O)c([N+](=O)[O-])c2o1 + O: -18.8; -17.3
CC(=O)Oc1cc2ccc(C(=O)O)cc2o1 + CN → CNC(=O)c1ccc2cc(OC(C)=O)oc2c1 + O: -5.4; -4.6
CC(=O)Oc1cc2ccc(C(=O)O)cc2o1 → CC(=O)Oc1cc2ccccc2o1 + O=C=O: -3.4; -14.2
CC(=O)Oc1cc2ccc(C(=O)O)cc2o1 + ClCl → CC(=O)Oc1cc2cc(Cl)c(C(=O)O)cc2o1 + Cl: -22.9; -22.2
CC(=O)Oc1cc2ccc(C(=O)O)cc2o1 + ClCl → CC(=O)Oc1oc2cc(C(=O)O)ccc2c1Cl + Cl: -24.9; -24.6
CC(=O)Oc1cc2ccc(C(=O)O)cc2o1 + ClCl → O=C(CCl)Oc1cc2ccc(C(=O)O)cc2o1 + Cl: -21.9; -21.0
CC(=O)Oc1cc2ccc(C(=O)O)cc2o1 + O[N+](=O)[O-] → CC(=O)Oc1cc2cc([N+](=O)[O-])c(C(=O)O)cc2o1 + O: -22.3; -20.7
CC(=O)Oc1cc2ccc(C(=O)O)cc2o1 + CO → COC(=O)c1ccc2cc(OC(C)=O)oc2c1 + O: -4.9; -3.6
CC(=O)Oc1cc2ccc(C(C)(C)C)cc2o1 + ClCl → CC(C)(C)c1ccc2cc(OC(=O)CCl)oc2c1 + Cl: -22.2; -21.3
CC(=O)Oc1cc2ccc(C(C)(C)C)cc2o1 + O[N+](=O)[O-] → CC(=O)Oc1cc2cc([N+](=O)[O-])c(C(C)(C)C)cc2o1 + O: -23.4; -21.9
CC(=O)Oc1cc2ccc(C(C)(C)C)cc2o1 + ClCl → CC(=O)Oc1cc2cc(Cl)c(C(C)(C)C)cc2o1 + Cl: -25.2; -24.3
CC(=O)Oc1cc2ccc(C(C)(C)C)cc2o1 + ClCl → CC(=O)Oc1oc2cc(C(C)(C)C)ccc2c1Cl + Cl: -25.6; -25.3
CC(=O)Oc1cc2ccc(C(C)(C)C)cc2o1 + C → CC + CC(C)(C)c1ccc2cc(OC=O)oc2c1: 10.5; 10.3
CC(=O)Oc1cc2ccc(C(C)(C)C)cc2o1 + O[N+](=O)[O-] → CC(=O)Oc1cc2ccc(C(C)(C)C)c([N+](=O)[O-])c2o1 + O: -20.4; -18.9
CC(=O)Oc1cc2ccc(C(C)(C)C)cc2o1 + ClCl → CC(=O)Oc1cc2ccc(C(C)(C)CCl)cc2o1 + Cl: -28.6; -27.9
CC(=O)Oc1cc2ccc(C(C)(C)C)cc2o1 + O → CC(=O)O + CC(C)(C)c1ccc2cc(O)oc2c1: -3.2; -5.0
CC(=O)Oc1cc2ccc(C(C)=O)cc2o1 + [H][H] → CC(=O)Oc1cc2ccc(C(C)O)cc2o1: -11.5; -2.8
CC(=O)Oc1cc2ccc(C(C)=O)cc2o1 + C → CC + CC(=O)c1ccc2cc(OC=O)oc2c1: 10.8; 10.5
CC(=O)Oc1cc2ccc(C(C)=O)cc2o1 + C#N → CC(=O)Oc1cc2ccc(C(C)(O)C#N)cc2o1: -7.3; 4.2
CC(=O)Oc1cc2ccc(C(C)=O)cc2o1 + ClCl → CC(=O)Oc1cc2c(Cl)cc(C(C)=O)cc2o1 + Cl: -29.1; -28.5
CC(=O)Oc1cc2ccc(C(C)=O)cc2o1 + CO → COC(C)(O)c1ccc2cc(OC(C)=O)oc2c1: -6.6; 6.7
CC(=O)Oc1cc2ccc(C(C)=O)cc2o1 + ClCl → CC(=O)c1ccc2cc(OC(=O)CCl)oc2c1 + Cl: -21.9; -21.0
CC(=O)Oc1cc2ccc(C(C)=O)cc2o1 + O → CC(=O)Oc1cc2ccc(C(C)(O)O)cc2o1: -2.4; 9.4
CC(=O)Oc1cc2ccc(C(C)=O)cc2o1 + O[N+](=O)[O-] → CC(=O)Oc1oc2cc(C(C)=O)ccc2c1[N+](=O)[O-] + O: -26.3; -24.5